Enthalpies of homolysis (computed, isolated molecules, 298.15 K, ±0.6 kcal/mol)

Fc1ccc(CBc2ccc(Cl)cc2)cc1:

bond	radicals formed	enthalpy of homolysis (kcal/mol)
C-F	fluorine atom, [F] + Clc1ccc(BCc2cc[c]cc2)cc1	126.6
C-B	[BH]Cc1ccc(F)cc1 + Clc1cc[c]cc1	120.2
C-H	Fc1[c]cc(CBc2ccc(Cl)cc2)cc1 + hydrogen atom, [H]	115.0
C-H	Fc1ccc(CBc2c[c]c(Cl)cc2)cc1 + hydrogen atom, [H]	114.2
C-H	Fc1c[c]c(CBc2ccc(Cl)cc2)cc1 + hydrogen atom, [H]	112.8
C-H	Fc1ccc(CBc2[c]cc(Cl)cc2)cc1 + hydrogen atom, [H]	111.3
B-H	Fc1ccc(C[B]c2ccc(Cl)cc2)cc1 + hydrogen atom, [H]	105.4
C-Cl	Fc1ccc(CBc2cc[c]cc2)cc1 + chlorine atom, [Cl]	96.9
C-C	Fc1cc[c]cc1 + [CH2]Bc1ccc(Cl)cc1	95.6
C-B	[CH2]c1ccc(F)cc1 + [BH]c1ccc(Cl)cc1	91.9
C-H	Fc1ccc([CH]Bc2ccc(Cl)cc2)cc1 + hydrogen atom, [H]	80.5

Fc1ccc(CBc2cccs2)cc1:

bond	radicals formed	enthalpy of homolysis (kcal/mol)
C-B	[BH]Cc1ccc(F)cc1 + [c]1cccs1	131.2
C-F	fluorine atom, [F] + B(Cc1cc[c]cc1)c1cccs1	126.6
C-H	Fc1ccc(CBc2cc[c]s2)cc1 + hydrogen atom, [H]	116.7
C-H	Fc1ccc(CBc2c[c]cs2)cc1 + hydrogen atom, [H]	115.7
C-H	Fc1ccc(CBc2[c]ccs2)cc1 + hydrogen atom, [H]	115.0
C-H	Fc1[c]cc(CBc2cccs2)cc1 + hydrogen atom, [H]	114.9
C-H	Fc1c[c]c(CBc2cccs2)cc1 + hydrogen atom, [H]	112.8
B-H	Fc1ccc(C[B]c2cccs2)cc1 + hydrogen atom, [H]	104.2
C-C	Fc1cc[c]cc1 + [CH2]Bc1cccs1	96.3
C-B	[CH2]c1ccc(F)cc1 + [BH]c1cccs1	91.8
C-H	Fc1ccc([CH]Bc2cccs2)cc1 + hydrogen atom, [H]	84.9

N#CCBCCO:

bond	radicals formed	enthalpy of homolysis (kcal/mol)
C-C	[C]#N + [CH2]BCCO	116.0
C-B	[BH]CC#N + [CH2]CO	106.2
O-H	N#CCBCC[O] + hydrogen atom, [H]	105.3
B-H	N#CC[B]CCO + hydrogen atom, [H]	104.5
C-B	[CH2]C#N + [BH]CCO	98.3
C-O	[CH2]CBCC#N + hydroxyl radical, [OH]	93.9
C-H	N#CCB[CH]CO + hydrogen atom, [H]	90.9
C-H	N#C[CH]BCCO + hydrogen atom, [H]	89.3
C-H	N#CCBC[CH]O + hydrogen atom, [H]	86.7
C-C	[CH2]BCC#N + [CH2]O	78.1